# Dumbbell cut from table salt, Na18Cl18, heated, 1.5 ps at each temperature, computed

temperature (K): 300, 700, 1100, 1600, 2200
bonds left from before heating: 93%, 84%, 70%, 61%, 38%
pieces: 1, 1, 1, 1, 1
outcome: holds its shape, rearranges, rearranges, loses its order, loses its order